# Bond strengths of O=CC(O)C=CC(=O)CO (calculated, isolated molecules, 298.15 K, machine-learned potential, ±2 kJ/mol)

bond: radicals formed; bond dissociation enthalpy (kJ/mol)
C-C: [CH]=O (formyl radical) + O=C(C=C[CH]O)CO; 223
C-O: O=C[CH]C=CC(=O)CO + [OH] (hydroxyl radical); 320
C-C: O=C[CH]O + [CH]=CC(=O)CO; 341
C-C: [CH]=CC(O)C=O + O=[C]CO; 417
C-C: O=[C]C=CC(O)C=O + [CH2]O; 348
C-O: [CH2]C(=O)C=CC(O)C=O + [OH] (hydroxyl radical); 375
C-H: O=[C]C(O)C=CC(=O)CO + [H] (hydrogen atom); 386
C-H: O=C[C](O)C=CC(=O)CO + [H] (hydrogen atom); 279
O-H: [O]C(C=O)C=CC(=O)CO + [H] (hydrogen atom); 459
C-H: O=CC(O)[C]=CC(=O)CO + [H] (hydrogen atom); 462
C-H: O=CC(O)C=[C]C(=O)CO + [H] (hydrogen atom); 464
C-H: O=CC(O)C=CC(=O)[CH]O + [H] (hydrogen atom); 332
O-H: [O]CC(=O)C=CC(O)C=O + [H] (hydrogen atom); 455